## Reaction enthalpies from bond strengths (computed, gas phase, 298.15 K, bond dissociation enthalpies in kcal/mol, ±0.5 kcal/mol)

CC(C)(CC#N)C(=O)O + O → O=C(O)O + CC(C)CC#N: ΔH -0.6 kcal/mol
  broken: C-C in CC(C)(CC#N)C(=O)O 90.0, O-H in O 118.6
  formed: C-O in O=C(O)O 111.2, C-H in CC(C)CC#N 98.0

CC(C)(CC#N)C(F)(F)F + O → N#CCO + CC(C)C(F)(F)F: ΔH 17.6 kcal/mol
  broken: C-C in CC(C)(CC#N)C(F)(F)F 81.5, O-H in O 118.6
  formed: C-O in N#CCO 83.3, C-H in CC(C)C(F)(F)F 99.2

CC(C)(CC#N)C1CC1 + S → CC(C)(S)CC#N + C1CC1: ΔH 5.2 kcal/mol
  broken: C-C in CC(C)(CC#N)C1CC1 96.5, S-H in S 90.9
  formed: C-S in CC(C)(S)CC#N 73.5, C-H in C1CC1 108.7